Calculated proton affinities (isolated molecules, 298.15 K, machine-learned potential, ±0.5 kcal/mol)

**CC(=O)COC=CC(F)(F)F**

ion formed: atom, proton affinity (kcal/mol)
CC(=[OH+])COC=CC(F)(F)F: O, 193.9

**Oc1ccc(O)nn1**

Oc1ccc(O)[nH+]n1: N, 215.5
Oc1ccc([OH2+])nn1: O, 169.0

**CCOC**

CC[OH+]C: O, 193.1